Reaction energies (calculated, gas phase, 298.15 K, ±0.8 kcal/mol)

reaction: type | reaction enthalpy (kcal/mol)
- CC(=O)C=C(O)S(C)=O + ClCl (chlorine) → CC(=O)C=C(O)S(=O)CCl + Cl (hydrogen chloride): chlorination of a saturated carbon | -23.8
- CC(=O)C=C(O)[SiH3] + CO (methanol) → COC(C)(O)C=C(O)[SiH3]: addition of methanol to the carbonyl group | 1.2
- CC(=O)C=C(O)c1ccc(C#N)cc1 + BrBr (bromine) → CC(=O)C(Br)C(O)(Br)c1ccc(C#N)cc1: addition of bromine to the C=C bond | -12.9
- CC(=O)C=C(O)c1ccc(C(F)(F)F)cc1 + Cl (hydrogen chloride) → CC(=O)C(Cl)C(O)c1ccc(C(F)(F)F)cc1: addition of hydrogen chloride to the C=C bond | 5.4
- CC(=O)C=C(O)c1ccc(C)cc1 + C=CC=C (1,3-butadiene) → CC(=O)C1CC=CCC1(O)c1ccc(C)cc1: Diels-Alder reaction with 1,3-butadiene | -24.6
- CC(=O)C=C(O)c1ccc(F)cc1 + Br (hydrogen bromide) → CC(=O)CC(O)(Br)c1ccc(F)cc1: addition of hydrogen bromide to the C=C bond | -3.5